Geometry of CN(C)[C@H]1CC[C@@H](c2ccc(F)cc2)C1, C13H18FN (computed, isolated molecules, Å, at the energy minimum):

Rotational constants (GHz): 1.634, 0.241, 0.238

33
CN(C)[C@H]1CC[C@@H](c2ccc(F)cc2)C1 C13H18FN
H -0.835 1.439 -1.376
C 0.844 -0.728 -0.274
C -0.509 -0.537 0.440
H -4.676 0.652 -1.010
N -2.806 0.132 -0.251
C 4.120 1.019 1.859
H -3.926 -0.720 -1.850
H -4.375 -0.234 1.070
C 2.078 1.268 0.657
H -3.334 0.934 -2.116
F 5.149 1.573 2.525
H -1.709 -1.457 -1.101
H 3.205 2.914 1.487
C 0.625 -0.143 -1.699
H -2.787 -0.698 1.674
H 0.740 -0.933 -2.440
C 3.010 -0.909 1.010
H -3.601 -1.711 0.463
C -3.420 -0.675 0.791
C 4.080 -0.351 1.707
H -0.699 -1.335 1.155
C 3.135 1.846 1.346
H 2.968 -1.983 0.879
H -1.250 0.362 -2.711
H -0.521 0.411 0.983
H 1.042 -1.797 -0.362
H 1.303 1.907 0.251
C 1.998 -0.116 0.476
C -0.806 0.401 -1.718
C -1.542 -0.446 -0.681
C -3.729 0.252 -1.368
H 4.868 -0.962 2.121
H 1.360 0.625 -1.936